Conformers of COC[C@@H](O)COP(=O)(O)O (computed, gas phase, atoms numbered as in the SMILES, hydrogens last, ±0.1 kcal/mol)

conformer  shape                                                                                                                                                        energy above the lowest (kcal/mol)
1          C1-O2-C3-C4 -175°; O2-C3-C4-O5 54°; C3-C4-O5-H18 -44°; C3-C4-C6-O7 -56°; C4-C6-O7-P8 -99°; hydrogen bond O5-H···O2 2.15 Å; hydrogen bond O10-H···O5 1.80 Å   0.00
2          C1-O2-C3-C4 -177°; O2-C3-C4-O5 176°; C3-C4-O5-H18 81°; C3-C4-C6-O7 -179°; C4-C6-O7-P8 74°; hydrogen bond O5-H···O9 2.16 Å; hydrogen bond O10-H···O5 2.08 Å   0.76
3          C1-O2-C3-C4 -178°; O2-C3-C4-O5 176°; C3-C4-O5-H18 81°; C3-C4-C6-O7 -178°; C4-C6-O7-P8 75°; hydrogen bond O5-H···O9 2.16 Å; hydrogen bond O11-H···O5 2.08 Å   1.28
4          C1-O2-C3-C4 173°; O2-C3-C4-O5 -49°; C3-C4-O5-H18 52°; C3-C4-C6-O7 -65°; C4-C6-O7-P8 97°; hydrogen bond O10-H···O2 1.86 Å                                     1.77
5          C1-O2-C3-C4 -176°; O2-C3-C4-O5 56°; C3-C4-O5-H18 -43°; C3-C4-C6-O7 -170°; C4-C6-O7-P8 -51°; hydrogen bond O5-H···O2 2.18 Å; hydrogen bond O11-H···O5 1.85 Å  2.18